Isomers (calculated, gas phase, 298.15 K):

C8H12O2S2 (±0.2 kcal/mol):

{"isomer": "CSC[C@H](O)[C@H](O)c1cccs1", "delta_h_relative_to_the_lowest_isomer_listed_kcal_per_mol": 1.5}
{"isomer": "CSC[C@H](O)[C@@H](O)c1cccs1", "delta_h_relative_to_the_lowest_isomer_listed_kcal_per_mol": 0.0}

C15H20N2O2 (±0.8 kcal/mol):

{"isomer": "Cc1cccc2c1CC[C@](C(=O)C(N)=O)(N(C)C)C2", "delta_h_relative_to_the_lowest_isomer_listed_kcal_per_mol": 16.6}
{"isomer": "O=[N+]([O-])[C@]12CCCC[C@H]1[C@@H](Nc1ccccc1)CC2", "delta_h_relative_to_the_lowest_isomer_listed_kcal_per_mol": 71.0}
{"isomer": "Nc1ccc(NC(=O)[C@H]2CC[C@@H]3OCCC[C@@H]32)cc1", "delta_h_relative_to_the_lowest_isomer_listed_kcal_per_mol": 9.7}
{"isomer": "O=C(Oc1nccc2c1CCCC2)N1CCCCC1", "delta_h_relative_to_the_lowest_isomer_listed_kcal_per_mol": 0.0}
{"isomer": "CCOc1ccc2ccnc(C(C)(C)CNO)c2c1", "delta_h_relative_to_the_lowest_isomer_listed_kcal_per_mol": 61.6}
{"isomer": "C[C@H](c1ccccc1)[C@H]1[C@@H](NC(=O)C2CC2)N[C@H]1O", "delta_h_relative_to_the_lowest_isomer_listed_kcal_per_mol": 41.7}
{"isomer": "CC(=O)N[C@H]1c2cccc(C=O)c2CN[C@@H]1C(C)C", "delta_h_relative_to_the_lowest_isomer_listed_kcal_per_mol": 8.9}
{"isomer": "C[C@H]1CCON[C@@H](OCc2ccc3cc[nH]c3c2)C1", "delta_h_relative_to_the_lowest_isomer_listed_kcal_per_mol": 64.6}